Calculated enthalpies of homolysis (isolated molecules, 298.15 K, ±0.4 kcal/mol):

C=C(C)CC=C=Cc1ccncc1:

bond	radicals formed	enthalpy of homolysis (kcal/mol)
C-C	[CH2]C(=C)C + [CH]=C=Cc1ccncc1	61.6
C-H	C=C(C)[CH]C=C=Cc1ccncc1 + [H] (hydrogen atom)	80.2
C-H	C=C(C)C[C]=C=Cc1ccncc1 + [H] (hydrogen atom)	82.6
C-C	C=[C]C + [CH2]C=C=Cc1ccncc1	86.5
C-H	C=C(C)CC=C=[C]c1ccncc1 + [H] (hydrogen atom)	87.1
C-H	[CH2]C(=C)CC=C=Cc1ccncc1 + [H] (hydrogen atom)	88.8
C-C	[CH]=C=CCC(=C)C + [c]1ccncc1	95.5
C-C	C=[C]CC=C=Cc1ccncc1 + [CH3] (methyl radical)	100.1
C-H	C=C(C)CC=C=Cc1c[c]ncc1 + [H] (hydrogen atom)	107.2
C-H	[CH]=C(C)CC=C=Cc1ccncc1 + [H] (hydrogen atom)	112.2
C-H	C=C(C)CC=C=Cc1[c]cncc1 + [H] (hydrogen atom)	113.4

C=C=CCC#CC:

bond	radicals formed	enthalpy of homolysis (kcal/mol)
C-C	[CH]=C=C + [CH2]C#CC	67.0
C-H	C=C=C[CH]C#CC + [H] (hydrogen atom)	78.8
C-H	C=C=[C]CC#CC + [H] (hydrogen atom)	89.9
C-H	[CH]=C=CCC#CC + [H] (hydrogen atom)	90.1
C-H	[CH2]C#CCC=C=C + [H] (hydrogen atom)	90.9
C-C	[CH2]C=C=C + [C]#CC	110.4
C-C	[C]#CCC=C=C + [CH3] (methyl radical)	125.4

C=C=CCC(C)(C)C:

bond	radicals formed	enthalpy of homolysis (kcal/mol)
C-C	[CH2]C=C=C + C[C](C)C (tert-butyl radical)	74.2
C-C	[CH]=C=C + [CH2]C(C)(C)C	80.1
C-H	C=C=[C]CC(C)(C)C + [H] (hydrogen atom)	86.9
C-C	C=C=CC[C](C)C + [CH3] (methyl radical)	87.5
C-H	C=C=C[CH]C(C)(C)C + [H] (hydrogen atom)	87.8
C-H	[CH]=C=CCC(C)(C)C + [H] (hydrogen atom)	89.7
C-H	[CH2]C(C)(C)CC=C=C + [H] (hydrogen atom)	102.6

C=C=CCC(N)=O:

bond	radicals formed	enthalpy of homolysis (kcal/mol)
C-C	[CH2]C=C=C + N[C]=O	73.7
C-C	[CH]=C=C + [CH2]C(N)=O	75.6
C-H	C=C=C[CH]C(N)=O + [H] (hydrogen atom)	82.4
C-H	C=C=[C]CC(N)=O + [H] (hydrogen atom)	87.0
C-H	[CH]=C=CCC(N)=O + [H] (hydrogen atom)	89.1
C-N	C=C=CC[C]=O + [NH2] (amino radical)	98.2
N-H	C=C=CCC([NH])=O + [H] (hydrogen atom)	111.9